Bonds broken and formed (computed, gas phase, 298.15 K, bond dissociation enthalpies in kJ/mol, ±2 kJ/mol):

N=CCCF + Br -> N=CCC(F)Br + [H][H]; broken C-H in N=CCCF 419, Br-H in Br 365; formed C-Br in N=CCC(F)Br 293, H-H in [H][H] 435; ΔH 784 - 728 = 56 kJ/mol

CC(=O)c1cccc(NCN)c1 + N -> NCNc1cccc(C(N)=O)c1 + C; broken C-C in CC(=O)c1cccc(NCN)c1 356, N-H in N 449; formed C-N in NCNc1cccc(C(N)=O)c1 411, C-H in C 438; ΔH 805 - 849 = -44 kJ/mol

CNC1COC1S(=O)(=O)Nc1cc(O)ccc1CO + ClCl -> Cl + CNC1COC1S(=O)(=O)Nc1cc(O)cc(Cl)c1CO; broken H-C in CNC1COC1S(=O)(=O)Nc1cc(O)ccc1CO 473, Cl-Cl in ClCl 242; formed H-Cl in Cl 431, C-Cl in CNC1COC1S(=O)(=O)Nc1cc(O)cc(Cl)c1CO 393; ΔH 715 - 824 = -109 kJ/mol

Oc1cnccc1S + C -> CSc1ccncc1O + [H][H]; broken S-H in Oc1cnccc1S 328, C-H in C 438; formed S-C in CSc1ccncc1O 274, H-H in [H][H] 435; ΔH 766 - 709 = 57 kJ/mol